Geometry and vibrations, calculated (isolated molecules, Å, at the energy minimum)

C[Si](C)(C)c1ncc(CC(=O)[C@@]23CC[C@@H]2CCC[C@@H]2CC[C@@H]23)nn1, C19H29N3OSi

53
C[Si](C)(C)c1ncc(CC(=O)[C@@]23CC[C@@H]2CCC[C@@H]2CC[C@@H]23)nn1 C19H29N3OSi
C -5.8959 -1.6820 -0.2622
Si -4.2876 -2.6005 -0.0684
C -4.3190 -4.2426 -0.9403
C -3.8494 -2.7859 1.7333
C -2.9199 -1.5475 -0.8582
N -2.1503 -2.0578 -1.8483
C -1.1983 -1.2629 -2.2982
C -1.0149 0.0212 -1.7657
C 0.1079 0.9141 -2.2102
C 1.4451 0.2800 -1.8193
O 1.8518 -0.6682 -2.4555
C 2.1745 0.8683 -0.6313
C 3.6374 0.3741 -0.5477
C 4.1415 1.7960 -0.8985
C 2.6826 2.3188 -0.9642
C 2.2376 3.4326 -0.0214
C 2.8660 3.4643 1.3772
C 2.9719 2.1159 2.0903
C 1.7380 1.2454 1.9727
C 1.8563 -0.2230 2.4428
C 1.1315 -0.6926 1.1596
C 1.2519 0.7404 0.5758
N -1.8149 0.4792 -0.8100
N -2.7833 -0.3169 -0.3515
H -6.7086 -2.2152 0.2332
H -6.1616 -1.5654 -1.3132
H -5.8189 -0.6886 0.1802
H -3.3580 -4.7488 -0.8509
H -4.5258 -4.1154 -2.0030
H -5.0882 -4.8908 -0.5178
H -3.7503 -1.8056 2.1998
H -4.6197 -3.3430 2.2687
H -2.9045 -3.3169 1.8554
H -0.5510 -1.6309 -3.0843
H -0.0302 1.8972 -1.7663
H 0.1063 1.0000 -3.2966
H 3.8608 -0.3838 -1.2935
H 3.9392 -0.0003 0.4269
H 4.6744 1.8562 -1.8447
H 4.7519 2.2681 -0.1323
H 2.4040 2.6102 -1.9801
H 2.4360 4.3949 -0.4989
H 1.1498 3.3687 0.0760
H 3.8636 3.9041 1.3170
H 2.2720 4.1498 1.9857
H 3.8351 1.5676 1.7165
H 3.1710 2.2912 3.1509
H 0.8995 1.7424 2.4660
H 2.8947 -0.5538 2.4769
H 1.3825 -0.4707 3.3902
H 0.0975 -0.9904 1.3283
H 1.6328 -1.4746 0.5896
H 0.2854 1.1733 0.3194

Harmonic vibrations (cm^-1): 8, 12, 24, 38, 60, 83, 86, 98, 105, 129, 143, 148, 159, 168, 178, 191, 192, 194, 213, 231, 247, 266, 277, 304, 330, 334, 348, 366, 388, 392, 402, 452, 480, 499, 572, 592, 624, 635, 651, 662, 675, 682, 709, 711, 727, 756, 761, 772, 774, 780, 781, 815, 829, 853, 862, 870, 872, 876, 894, 920, 932, 952, 960, 963, 970, 976, 999, 1021, 1028, 1044, 1052, 1055, 1075, 1076, 1112, 1118, 1132, 1158, 1172, 1196, 1207, 1214, 1230, 1231, 1245, 1256, 1260, 1262, 1266, 1273, 1286, 1287, 1288, 1290, 1295, 1297, 1302, 1317, 1324, 1330, 1340, 1357, 1390, 1396, 1401, 1411, 1413, 1454, 1457, 1461, 1467, 1468, 1478, 1478, 1480, 1487, 1491, 1495, 1502, 1504, 1521, 1539, 1590, 1748, 3016, 3027, 3029, 3030, 3032, 3033, 3036, 3040, 3053, 3057, 3058, 3068, 3071, 3076, 3079, 3090, 3104, 3106, 3112, 3113, 3117, 3119, 3121, 3122, 3123, 3124, 3136, 3147, 3181
Zero-point energy: 283.6 kcal/mol
Entropy at 298.15 K (vibrations below 60 cm^-1 counted as 60): 700.1 J/(mol K)
Rotational constants (GHz): 0.470, 0.116, 0.108

C[Si](C)(C)c1ncc(CC(=O)[C@@]23CC[C@@H]2CCC[C@@H]2CC[C@H]23)nn1, C19H29N3OSi

53
C[Si](C)(C)c1ncc(CC(=O)[C@@]23CC[C@@H]2CCC[C@@H]2CC[C@H]23)nn1 C19H29N3OSi
C -0.1682 1.9424 -5.2070
Si -0.7469 3.3062 -4.0747
C -2.4098 3.9453 -4.6182
C 0.5125 4.6677 -3.9542
C -0.9709 2.5353 -2.3564
N -2.0311 1.7072 -2.1778
C -2.1388 1.1647 -0.9830
C -1.2012 1.4432 0.0243
C -1.2665 0.8204 1.3826
C -1.0164 -0.6875 1.3319
O -1.4734 -1.3524 0.4270
C -0.2142 -1.2901 2.4541
C -0.6027 -0.7924 3.8742
C -0.7181 -2.2625 4.3317
C -0.6477 -2.7356 2.8594
C 0.2559 -3.9310 2.5825
C 0.7141 -4.1265 1.1316
C 1.9904 -3.3506 0.7963
C 1.7727 -1.8566 0.8338
C 2.9386 -0.8451 0.8702
C 2.0495 0.0622 1.7548
C 1.2731 -1.2197 2.1464
N -0.1836 2.2606 -0.2061
N -0.0665 2.8192 -1.4170
H -0.0554 2.3092 -6.2284
H 0.7957 1.5480 -4.8831
H -0.8844 1.1203 -5.2195
H -2.7643 4.7376 -3.9581
H -2.3560 4.3502 -5.6300
H -3.1474 3.1429 -4.6093
H 0.1754 5.4520 -3.2764
H 1.4584 4.2860 -3.5712
H 0.6907 5.1159 -4.9329
H -2.9673 0.4937 -0.7986
H -0.5570 1.3153 2.0418
H -2.2649 0.9495 1.8093
H -1.5619 -0.2752 3.8930
H 0.1377 -0.1730 4.3780
H -1.6132 -2.5256 4.8904
H 0.1542 -2.5886 4.8973
H -1.6403 -2.9322 2.4514
H 1.1409 -3.8712 3.2235
H -0.2889 -4.8186 2.9141
H -0.0873 -3.8321 0.4490
H 0.8999 -5.1886 0.9630
H 2.7698 -3.6214 1.5165
H 2.3549 -3.6467 -0.1904
H 1.0889 -1.5686 0.0297
H 3.7794 -1.2460 1.4379
H 3.2973 -0.4406 -0.0734
H 1.4638 0.7395 1.1346
H 2.5235 0.6301 2.5527
H 1.8067 -1.6862 2.9820

Harmonic vibrations (cm^-1): 5, 16, 24, 44, 52, 67, 90, 102, 126, 139, 141, 150, 156, 160, 169, 185, 188, 192, 209, 213, 218, 269, 280, 313, 327, 340, 348, 358, 382, 397, 404, 425, 469, 488, 520, 533, 596, 624, 649, 653, 668, 682, 693, 708, 711, 762, 775, 776, 786, 804, 822, 829, 854, 864, 870, 872, 873, 876, 898, 921, 938, 944, 953, 963, 968, 981, 991, 1023, 1045, 1057, 1061, 1075, 1077, 1080, 1107, 1120, 1149, 1156, 1175, 1177, 1194, 1217, 1220, 1228, 1232, 1254, 1258, 1260, 1263, 1266, 1277, 1282, 1287, 1290, 1292, 1296, 1301, 1315, 1332, 1338, 1356, 1365, 1380, 1389, 1406, 1418, 1421, 1454, 1458, 1461, 1464, 1466, 1468, 1478, 1483, 1489, 1492, 1495, 1500, 1505, 1514, 1545, 1596, 1751, 3008, 3010, 3018, 3028, 3029, 3031, 3033, 3037, 3042, 3050, 3054, 3056, 3063, 3064, 3068, 3070, 3079, 3108, 3111, 3112, 3116, 3118, 3118, 3123, 3126, 3126, 3127, 3132, 3187
Zero-point energy: 283.2 kcal/mol
Entropy at 298.15 K (vibrations below 60 cm^-1 counted as 60): 704.0 J/(mol K)
Rotational constants (GHz): 0.477, 0.105, 0.100

C#CC/C=C\CC#C, C8H8

16
C#CC/C=C\CC#C C8H8
C -1.6603 2.8142 -1.9463
C -1.4375 2.0413 -1.0493
C -1.1669 1.0812 0.0229
C -0.9688 -0.3107 -0.5125
C 0.1284 -1.0595 -0.4050
C 1.4252 -0.6704 0.2508
C 1.7422 -1.5412 1.3847
C 1.9843 -2.2738 2.3103
H -1.8569 3.4993 -2.7325
H -2.0157 1.0816 0.7099
H -0.3038 1.4161 0.5948
H -1.8204 -0.7260 -1.0371
H 0.1088 -2.0570 -0.8265
H 2.2322 -0.7479 -0.4809
H 1.4084 0.3648 0.5865
H 2.2010 -2.9118 3.1302

Harmonic vibrations (cm^-1): 24, 27, 113, 194, 260, 318, 328, 358, 497, 540, 544, 645, 646, 652, 652, 746, 897, 930, 945, 983, 994, 1007, 1100, 1215, 1248, 1293, 1315, 1331, 1437, 1472, 1486, 1721, 2176, 2177, 3046, 3047, 3099, 3110, 3159, 3179, 3465, 3466
Zero-point energy: 79.8 kcal/mol
Entropy at 298.15 K (vibrations below 60 cm^-1 counted as 60): 382.2 J/(mol K)
Rotational constants (GHz): 7.272, 0.778, 0.769

C/C(CC1CC1)=N/O, C6H11NO

19
C/C(CC1CC1)=N/O C6H11NO
C 2.0322 -0.8792 -0.6816
C 0.6538 -1.2297 -0.2248
C -0.0256 -0.3672 0.8007
C -0.9339 0.6481 0.1470
C -0.3621 1.9511 -0.3339
C -1.2617 1.9175 0.8737
N 0.1138 -2.2490 -0.7765
O -1.1928 -2.4645 -0.2851
H 2.0456 0.1356 -1.0808
H 2.7273 -0.9095 0.1582
H 2.3669 -1.5704 -1.4499
H -0.6010 -0.9959 1.4790
H 0.7358 0.1570 1.3820
H -1.7228 0.2170 -0.4527
H 0.6897 2.1294 -0.1620
H -0.7508 2.3766 -1.2460
H -2.2585 2.3182 0.7740
H -0.8043 2.0699 1.8405
H -1.4517 -3.2550 -0.7618

Harmonic vibrations (cm^-1): 50, 88, 148, 190, 271, 300, 325, 384, 393, 420, 573, 606, 776, 804, 840, 857, 902, 942, 959, 999, 1039, 1051, 1065, 1077, 1138, 1152, 1204, 1225, 1249, 1288, 1335, 1386, 1416, 1431, 1473, 1483, 1490, 1491, 1519, 1714, 3038, 3044, 3102, 3105, 3140, 3146, 3149, 3181, 3227, 3241, 3854
Zero-point energy: 103.3 kcal/mol
Entropy at 298.15 K (vibrations below 60 cm^-1 counted as 60): 384.3 J/(mol K)
Rotational constants (GHz): 3.195, 1.382, 1.086

N#C[C@@]1(S)Cc2ccc(C(=O)N[C@H]3CCCNC3)cc2C1, C16H19N3OS

40
N#C[C@@]1(S)Cc2ccc(C(=O)N[C@H]3CCCNC3)cc2C1 C16H19N3OS
N 2.9070 0.0009 7.2794
C 2.7521 -0.0225 6.1329
C 2.5411 -0.0883 4.6892
S 4.0434 0.4851 3.8199
C 2.1220 -1.5032 4.2225
C 1.3167 -1.2141 2.9865
C 0.9642 -2.0702 1.9556
C 0.1839 -1.5776 0.9119
C -0.2436 -0.2488 0.9063
C -1.0963 0.3246 -0.1838
O -1.8336 1.2759 0.0191
N -1.0032 -0.2842 -1.3961
C -1.7081 0.2412 -2.5516
C -1.0183 1.4702 -3.1367
C -1.7312 1.9276 -4.4048
C -1.8421 0.7759 -5.3902
N -2.5464 -0.3315 -4.7533
C -1.8222 -0.8501 -3.6050
C 0.1021 0.6027 1.9572
C 0.8897 0.1129 2.9837
C 1.3864 0.8282 4.2111
H 4.8586 -0.4548 4.3134
H 1.4940 -1.9644 4.9898
H 2.9815 -2.1491 4.0553
H 1.2818 -3.1040 1.9567
H -0.1187 -2.2468 0.1179
H -0.2159 -0.8882 -1.5586
H -2.7082 0.5174 -2.2193
H -0.9927 2.2602 -2.3869
H 0.0169 1.2023 -3.3755
H -1.1945 2.7598 -4.8610
H -2.7357 2.2749 -4.1570
H -0.8307 0.4861 -5.7175
H -2.4039 1.0777 -6.2730
H -2.7123 -1.0723 -5.4195
H -2.3622 -1.7038 -3.1967
H -0.8028 -1.1857 -3.8687
H -0.2554 1.6232 1.9385
H 1.7238 1.8471 4.0276
H 0.6127 0.8656 4.9810

Harmonic vibrations (cm^-1): 18, 29, 45, 56, 72, 99, 115, 137, 150, 179, 205, 218, 233, 247, 274, 312, 326, 346, 360, 373, 416, 419, 440, 453, 467, 485, 492, 508, 535, 571, 602, 625, 665, 669, 707, 764, 777, 800, 813, 846, 850, 879, 884, 894, 904, 927, 938, 956, 958, 971, 994, 1011, 1028, 1071, 1084, 1103, 1114, 1132, 1146, 1159, 1163, 1176, 1187, 1190, 1204, 1229, 1236, 1246, 1257, 1274, 1295, 1308, 1316, 1321, 1336, 1352, 1363, 1371, 1380, 1405, 1432, 1457, 1479, 1485, 1490, 1492, 1495, 1505, 1514, 1522, 1551, 1626, 1666, 1729, 2283, 2700, 2898, 2933, 3011, 3035, 3046, 3047, 3083, 3089, 3092, 3096, 3103, 3108, 3112, 3179, 3195, 3198, 3547, 3627
Zero-point energy: 206.3 kcal/mol
Entropy at 298.15 K (vibrations below 60 cm^-1 counted as 60): 596.4 J/(mol K)
Rotational constants (GHz): 0.941, 0.095, 0.093